Calculated reaction enthalpies from bond strengths (isolated molecules, 298.15 K, bond dissociation enthalpies in kcal/mol, ±0.6 kcal/mol)

CP(C)COC(=O)OCc1ccco1 + [H][H] → CP(C)COC(=O)O + Cc1ccco1
Broken: O-C in CP(C)COC(=O)OCc1ccco1 72.9, H-H in [H][H] 104.1
Formed: O-H in CP(C)COC(=O)O 109.7, C-H in Cc1ccco1 87.0
ΔH = 177.0 - 196.7 = -19.7 kcal/mol